Torsional energies of C=Cc1cccc(-c2cccs2)c1 (computed, gas phase, the rest relaxed at each angle, atoms numbered as in the SMILES, hydrogens last, ±0.4 kJ/mol)

C1-C2-C3-C4 angle (degrees): energy (kJ/mol)
-165: 0
-150: 1
-135: 4
-120: 8
-105: 13
-90: 15
-75: 13
-60: 9
-45: 4
-30: 1
-15: 0
0: 0
15: 0
30: 1
45: 4
60: 9
75: 13
90: 15
105: 13
120: 8
135: 4
150: 1
165: 0
180: 0